Electron affinities of radicals, calculated (isolated molecules, 298.15 K, ±0.5 kcal/mol):

radical: anion, electron affinity (kcal/mol)
CP(C)n1cnc([NH])n1: CP(C)n1cnc([NH-])n1, 42.3
CCCC1=C[N]C=N1: CCCc1c[n-]cn1, 58.3
[NH]C(=O)NBr: [NH-]C(=O)NBr, 72.7
NC(=O)[N]Br: NC(=O)[N-]Br, 66.5
CSc1cocc1C[O]: CSc1cocc1C[O-], 54.1
[O]Nc1nnon1: [O-]Nc1nnon1, 43.6
O[N]c1nnon1: O[N-]c1nnon1, 55.8
[C]#CCCC(=N)C#CC: [C-]#CCCC(=N)C#CC, 71.4
[CH2]C(=O)OCC(=O)NO: [CH2-]C(=O)OCC(=O)NO, 59.6
CC(=O)O[CH]C(=O)NO: CC(=O)O[CH-]C(=O)NO, 47.0
CC(=O)OCC(=O)[N]O: CC(=O)OCC(=O)[N-]O, 62.1
CC(=O)OCC(=O)N[O]: CC(=O)OCC(=O)N[O-], 44.2